Reaction enthalpies from bond strengths (computed, gas phase, 298.15 K, bond dissociation enthalpies in kcal/mol, machine-learned potential, ±0.5 kcal/mol)

COc1nncn1C + hydrogen peroxide, OO -> Cn1cnnc1O + methyl hydroperoxide, COO: ΔH -3.1 kcal/mol
  broken: C-O in COc1nncn1C 111.4, O-O in hydrogen peroxide, OO 50.1
  formed: C-O in Cn1cnnc1O 120.5, O-O in methyl hydroperoxide, COO 44.1